Geometry, calculated (isolated molecules, Å, at the energy minimum):

32
C10H15F2N3OS
H -0.916 -0.503 1.208
N -2.928 1.118 -0.592
C 1.441 0.348 1.766
N -1.467 2.099 0.819
H 0.439 -2.295 -1.135
H 0.244 -2.399 1.370
C 1.200 -2.235 0.873
N 2.547 0.906 -0.388
H 0.774 1.728 0.297
H -1.475 -2.422 -0.232
C -2.402 2.928 0.499
H -2.529 3.945 0.826
H 1.322 0.267 -2.367
H 1.693 -3.202 0.788
C 1.020 -1.619 -0.508
F -0.165 1.529 -2.006
H 0.498 0.346 2.310
S 2.275 -1.248 1.944
C 0.329 0.261 -1.930
H -2.203 -1.339 -1.422
H 2.000 -1.518 -0.978
H 3.211 0.230 -0.027
H -2.891 -1.467 0.190
C 0.354 -0.232 -0.486
C -1.959 -1.458 -0.372
H 2.094 1.070 2.256
C -1.074 -0.320 0.144
C 1.265 0.757 0.302
C -1.832 0.974 0.098
H 2.928 1.824 -0.205
F -0.476 -0.515 -2.710
O -3.316 2.440 -0.333

Structure: C[C@H](c1ncon1)[C@]1(C(F)F)CCSC[C@H]1N

32
C10H15F2N3OS
C 1.307 1.464 -0.934
H -2.078 -0.869 -1.049
F 1.876 -1.244 -0.395
H -1.953 1.163 -1.894
C -2.195 -1.885 0.816
N 2.005 1.159 -2.089
C 0.567 -1.308 -0.772
H 0.557 -2.263 1.784
C -1.767 -0.677 -0.020
H -0.534 1.810 -0.011
H -0.587 0.456 -2.769
C -0.276 -0.289 -0.000
H -2.320 0.199 0.324
H 0.496 -1.289 3.256
H 1.291 0.097 1.413
N 2.009 2.104 -0.040
H -1.201 0.680 2.681
H -1.840 -2.814 0.382
S -1.680 -1.810 2.546
H 4.047 1.643 -2.450
C 3.169 1.647 -1.828
C -0.128 1.092 -0.722
F 0.184 -2.598 -0.549
O 3.274 2.228 -0.637
H 0.212 1.516 2.679
N -0.438 1.004 2.101
C -0.879 1.218 -2.048
C 0.227 -0.129 1.464
C 0.062 -1.422 2.266
H 0.532 -1.147 -1.848
H -3.283 -1.922 0.843
H -0.657 2.185 -2.498

Structure: C[C@H](c1ncon1)[C@]1(C(F)F)CCSC[C@@H]1N

39
C12H21N3O2Si
H 1.881 -0.649 1.908
H -1.987 1.488 -2.822
H -1.695 -2.612 -2.160
H -2.469 -1.440 -3.222
H -0.242 1.433 -2.595
H 0.863 1.957 -0.485
C 1.203 -0.112 -0.075
N -0.139 -0.694 -0.194
O 2.165 0.660 -2.174
H 2.996 -1.160 0.638
N -0.844 2.343 1.288
C -1.199 1.355 -2.078
C 1.197 1.366 0.366
C 2.581 1.862 0.786
H 1.311 -2.990 1.704
C -3.021 -0.293 -0.259
C 0.203 1.584 1.456
H 2.001 -1.301 -1.753
C -0.755 1.501 3.295
H -0.680 -1.606 1.648
H -2.982 0.488 0.502
C 1.943 -1.056 0.901
N 0.302 1.032 2.722
H -1.278 2.169 -1.359
H -0.917 -2.620 0.220
H -3.886 -0.101 -0.896
H -3.187 -1.249 0.241
H -0.713 -1.616 -3.235
H 3.299 1.686 -0.012
Si -1.451 -0.300 -1.267
H 1.453 -2.941 -0.057
O -1.501 2.289 2.529
H 2.551 2.932 0.983
C 1.858 -0.249 -1.442
H 2.923 1.361 1.690
C -0.263 -1.873 0.671
C 1.167 -2.366 0.824
H -1.093 1.335 4.304
C -1.595 -1.615 -2.591

Structure: C[C@H](c1ncon1)[C@@]1(C=O)CCCN1[Si](C)(C)C

33
C14H16N2O
N -2.481 -0.552 -2.461
H -2.074 0.897 -0.176
C -3.194 -1.512 -2.943
C 1.861 0.615 0.851
H 2.269 -1.436 1.320
H -0.821 2.549 0.114
H 0.374 4.125 1.557
H 3.588 -0.590 0.532
H 2.448 -2.229 -1.000
C 0.494 -1.347 -0.761
H 0.111 -1.817 -1.669
N -3.006 -2.024 -0.833
C 2.005 2.778 1.945
C 0.623 0.968 0.303
C 2.504 -0.712 0.533
C 2.010 -1.251 -0.800
C 0.115 2.246 0.564
H -1.210 -0.020 1.975
C 0.789 3.144 1.376
H -2.829 -0.615 1.589
C -1.784 -0.635 1.285
H 3.493 1.244 2.085
H -1.443 -1.665 1.367
C -2.388 -0.915 -1.128
H 2.544 3.469 2.578
H -0.193 0.494 -1.591
C -1.631 -0.100 -0.133
H 0.213 -1.996 0.071
C 2.533 1.526 1.671
H -3.526 -1.649 -3.958
O -3.557 -2.436 -2.058
H 2.322 -0.582 -1.605
C -0.159 0.029 -0.601

Structure: C[C@H](c1ncon1)[C@@H]1CCCc2ccccc21